# Calculated effects of one substituent (isolated molecules, 298.15 K, from a machine-learned potential, ±2 kJ/mol)

## Bond dissociation enthalpy

{"substituent": "ethynyl", "molecule": "C#CCC(=O)NCCCO", "product": "C#CCC(=O)N[CH]CCO + [H]", "bond_dissociation_enthalpy_kj_per_mol": 401}
{"substituent": "dimethylphosphino", "molecule": "CP(C)CC(=O)NCCCO", "product": "CP(C)CC(=O)N[CH]CCO + [H]", "bond_dissociation_enthalpy_kj_per_mol": 398}
{"substituent": "H", "molecule": "CC(=O)NCCCO", "product": "CC(=O)N[CH]CCO + [H]", "bond_dissociation_enthalpy_kj_per_mol": 385}
{"substituent": "4-fluorophenyl", "molecule": "O=C(Cc1ccc(F)cc1)NCCCO", "product": "O=C(Cc1ccc(F)cc1)N[CH]CCO + [H]", "bond_dissociation_enthalpy_kj_per_mol": 387}
{"substituent": "mercapto", "molecule": "O=C(CS)NCCCO", "product": "O=C(CS)N[CH]CCO + [H]", "bond_dissociation_enthalpy_kj_per_mol": 406}
{"substituent": "benzyl", "molecule": "O=C(CCc1ccccc1)NCCCO", "product": "O=C(CCc1ccccc1)N[CH]CCO + [H]", "bond_dissociation_enthalpy_kj_per_mol": 400}
{"substituent": "acetyl", "molecule": "CC(=O)CC(=O)NCCCO", "product": "CC(=O)CC(=O)N[CH]CCO + [H]", "bond_dissociation_enthalpy_kj_per_mol": 405}

## Exchange of bromine for amino with N

{"substituent": "benzyl", "molecule": "C=CC(Br)CCc1ccccc1", "product": "C=CC(N)CCc1ccccc1 + Br", "reaction_enthalpy_kj_per_mol": 24}
{"substituent": "carboxymethyl", "molecule": "C=CC(Br)CCC(=O)O", "product": "C=CC(N)CCC(=O)O + Br", "reaction_enthalpy_kj_per_mol": 21}
{"substituent": "H", "molecule": "C=CC(C)Br", "product": "C=CC(C)N + Br", "reaction_enthalpy_kj_per_mol": 21}
{"substituent": "cyano", "molecule": "C=CC(Br)CC#N", "product": "C=CC(N)CC#N + Br", "reaction_enthalpy_kj_per_mol": 8}
{"substituent": "acetamido", "molecule": "C=CC(Br)CNC(C)=O", "product": "C=CC(N)CNC(C)=O + Br", "reaction_enthalpy_kj_per_mol": 19}
{"substituent": "methyl", "molecule": "C=CC(Br)CC", "product": "C=CC(N)CC + Br", "reaction_enthalpy_kj_per_mol": 22}
{"substituent": "vinyl", "molecule": "C=CCC(Br)C=C", "product": "C=CCC(N)C=C + Br", "reaction_enthalpy_kj_per_mol": 17}